## Binding of pairs of molecules (computed, gas phase, best geometry found, against the relaxed molecules far apart, from a machine-learned potential, ±0.4 kJ/mol)

| pair | interaction energy (kJ/mol) | closest contact |
| --- | --- | --- |
| dimethyl sulfone (CS(C)(=O)=O) with isobutane (CC(C)C) | -13 | H···H 2.35 Å |
| FC(F)CCCl with formaldehyde (C=O) | -14 | F···H 2.52 Å |
| COC(=S)CF with bromomethane (CBr) | -19 | F···H 2.51 Å |
| CC#CCBr with toluene (Cc1ccccc1) | -21 | H···C 2.84 Å |
| CNC(=O)CN with acetic acid (CC(=O)O) | -31 | H···O 2.27 Å |
| tetramethylammonium (C[N+](C)(C)C) with ethylene glycol (OCCO) | -54 | H···O 2.31 Å |